**Enthalpies of isomers (computed, gas phase, 298.15 K, from a machine-learned potential, ±0.9 kJ/mol)**

C14H18N4O3S

isomer,ΔH relative to the lowest isomer listed (kJ/mol)
COC(=O)[C@@]1(C#Cc2ccnnc2)C[C@@H](NN)C[C@@H]1SCO,5
COC(=O)[C@@]1(C#Cc2ccnnc2)C[C@@H](NN)C[C@H]1SCO,1
COC(=O)[C@@]1(C#Cc2ccnnc2)C[C@H](NN)C[C@@H]1SCO,5
COC(=O)[C@@]1(C#Cc2ccnnc2)C[C@H](NN)C[C@H]1SCO,0

C7H9NO2SSi

isomer,ΔH relative to the lowest isomer listed (kJ/mol)
O=C(C[SiH3])O/N=C\c1cccs1,0
O=C(C[SiH3])O/N=C/c1cccs1,0

C6H7F3O2

isomer,ΔH relative to the lowest isomer listed (kJ/mol)
O=C(/C=C\CF)OCC(F)F,4
O=C(/C=C/CF)OCC(F)F,0

C10H16O2

isomer,ΔH relative to the lowest isomer listed (kJ/mol)
CC[C@@H]1CCC(=O)[C@H](C(C)=O)C1,0
CC[C@@H]1CCC(=O)[C@@H](C(C)=O)C1,0

C7H8O2S

isomer,ΔH relative to the lowest isomer listed (kJ/mol)
C#CC/C=C\C(=O)OCS,9
C#CC/C=C/C(=O)OCS,0

C5H10N2O3

isomer,ΔH relative to the lowest isomer listed (kJ/mol)
NC(=O)C/C(CCO)=N/O,4
NC(=O)C/C(CCO)=N\O,0